Distorted molecules: computed positions (Å) and forces (eV/Å, ±0.009); atoms in the order of the SMILES, hydrogens last

Cc1ccc([C@@H]2C=C2c2cccs2)cc1

Energy above the relaxed shape: 1.505 eV

atom x y z Fx Fy Fz
C1 0.190 4.521 -0.365 2.463 -2.345 1.592
C2 0.160 3.001 0.190 -1.389 5.147 -1.813
C3 0.989 2.084 -0.285 3.395 -2.334 -1.621
C4 0.956 0.757 0.196 1.152 2.219 -1.112
C5 0.063 0.424 1.138 -1.973 -2.821 2.492
C6 -0.005 -1.015 1.769 0.056 1.335 -1.737
C7 1.211 -1.882 1.817 -0.142 1.035 1.736
C8 0.410 -2.195 0.904 -2.312 -0.361 -3.132
C9 0.079 -2.868 -0.340 0.075 -0.514 0.884
C10 -1.021 -2.696 -1.145 -0.924 4.017 2.765
C11 -1.070 -3.468 -2.228 -0.874 -3.635 -4.637
C12 -0.082 -4.417 -2.331 1.330 1.794 3.544
S13 1.006 -4.201 -0.903 -0.690 -0.202 -1.399
C14 -0.901 1.339 1.561 -0.972 1.474 0.135
C15 -0.853 2.663 1.016 -1.518 -2.095 3.058
H16 0.639 4.516 -1.354 -0.499 0.091 -0.224
H17 -0.773 4.948 -0.282 -0.819 0.523 -0.200
H18 0.935 5.070 0.266 -0.831 -0.216 -0.341
H19 1.808 2.362 -1.015 -1.135 -0.320 0.889
H20 1.751 0.131 -0.096 0.525 -1.006 -0.381
H21 -0.876 -1.115 2.406 0.202 -0.259 0.345
H22 2.076 -2.007 2.339 2.131 -0.359 1.119
H23 -1.756 -1.873 -0.977 0.758 -0.830 0.065
H24 -1.845 -3.527 -3.032 0.514 0.626 1.057
H25 0.169 -5.210 -2.942 0.016 -1.166 -1.415
H26 -1.705 1.082 2.330 1.316 0.244 -1.208
H27 -1.545 3.388 1.446 0.146 -0.041 -0.457

O=C(/C=C/CCl)OCc1ccncc1

Energy above the relaxed shape: 0.253 eV

atom x y z Fx Fy Fz
O1 -1.140 0.826 -0.994 0.008 -0.005 -0.025
C2 0.033 0.578 -1.132 -0.271 -0.319 0.032
C3 1.105 1.577 -1.331 0.037 -0.031 0.017
C4 0.814 2.877 -1.364 -0.036 0.008 0.011
C5 1.842 3.933 -1.546 0.012 -0.012 -0.017
Cl6 1.506 4.863 -3.039 0.001 0.007 -0.006
O7 0.544 -0.667 -1.133 0.343 -0.638 -0.179
C8 -0.378 -1.792 -0.952 -3.128 4.923 2.133
C9 -0.703 -1.902 0.544 0.469 -0.583 -0.684
C10 0.206 -2.558 1.368 -0.042 0.026 0.089
C11 -0.089 -2.699 2.717 0.055 0.007 0.044
N12 -1.210 -2.242 3.282 -0.030 -0.007 -0.002
C13 -2.076 -1.615 2.483 0.084 0.018 -0.029
C14 -1.871 -1.419 1.121 0.028 0.056 -0.187
H15 2.114 1.208 -1.447 0.007 -0.003 0.002
H16 -0.218 3.189 -1.255 0.009 0.002 -0.003
H17 2.839 3.516 -1.644 -0.002 -0.002 -0.001
H18 1.824 4.653 -0.733 -0.007 0.006 0.015
H19 -1.324 -1.496 -1.472 0.807 -0.586 0.160
H20 0.062 -2.606 -1.330 1.710 -2.848 -1.377
H21 1.131 -2.953 0.968 -0.014 -0.013 0.016
H22 0.602 -3.207 3.377 -0.005 -0.002 0.007
H23 -2.978 -1.248 2.955 -0.007 0.002 -0.004
H24 -2.599 -0.886 0.526 -0.027 -0.005 -0.012

O=C1OC[C@@H](B(O)O)[C@H]1C1CCC1

Energy above the relaxed shape: 5.699 eV

atom x y z Fx Fy Fz
O1 1.303 2.371 -0.968 -5.013 -2.475 -1.323
C2 0.234 1.706 -1.208 5.112 1.290 -0.506
O3 -0.420 1.681 -2.501 2.530 0.956 4.241
C4 -1.464 0.779 -2.334 0.614 -2.244 -1.164
C5 -1.266 -0.159 -1.117 11.320 0.289 -5.755
B6 -0.241 -1.571 -1.466 -1.965 3.176 -3.567
O7 -0.284 -2.686 -0.811 4.196 -2.369 -6.628
O8 0.359 -1.560 -2.712 -3.009 5.894 3.242
C9 -0.363 0.632 -0.242 -1.916 5.146 1.489
C10 0.558 0.043 0.777 3.733 1.374 -0.373
C11 1.379 1.092 1.959 -2.811 -0.705 -2.881
C12 1.065 -0.177 2.881 4.105 4.997 3.608
C13 0.034 -0.583 2.079 -7.075 -4.665 -4.858
H14 -2.339 1.309 -2.297 -2.434 1.358 0.631
H15 -1.462 0.312 -3.299 -0.322 -1.069 -0.257
H16 -2.047 -0.376 -0.717 -9.197 -2.782 4.591
H17 -0.635 -2.669 -0.050 -4.115 0.033 8.786
H18 0.734 -2.254 -3.078 2.710 -5.195 -2.073
H19 -1.041 1.446 0.396 1.097 -1.823 -1.085
H20 1.523 -0.429 0.168 -2.476 0.370 1.839
H21 0.519 1.897 2.103 2.394 -1.191 -0.067
H22 2.385 1.394 1.546 -1.272 -0.041 1.089
H23 1.960 -0.769 2.896 0.093 -0.592 0.337
H24 0.809 0.312 3.837 0.267 -1.247 0.174
H25 -1.103 -0.278 2.279 2.607 0.334 -0.108
H26 -0.209 -1.708 1.936 0.826 1.182 0.621